Enthalpies of isomers (computed, isolated molecules, 298.15 K)

**C10H14O2 (±0.2 kcal/mol)**

isomer                       enthalpy above the lowest of these (kcal/mol)
C=C(CO/C=C\[C@@H]1CO1)C1CC1  0.0
C=C(CO/C=C/[C@@H]1CO1)C1CC1  0.0

**C4H8ClNO2 (±0.4 kcal/mol)**

isomer               enthalpy above the lowest of these (kcal/mol)
N[C@@H](Cl)CCC(=O)O  0.0
N[C@@H](CCl)CC(=O)O  4.1
CC(=O)NC[C@@H](O)Cl  5.4
N[C@@H](CCCl)C(=O)O  6.7
CC(=O)OC[C@@H](N)Cl  9.0
COC(=O)C[C@@H](N)Cl  11.1
OCC/C(CCl)=N\O       59.0
COC/C(CCl)=N\O       71.2

**C6H12BNO3 (±0.2 kcal/mol)**

isomer                    enthalpy above the lowest of these (kcal/mol)
C=C[C@@H](CO)N/C=C\B(O)O  0.0
C=C[C@@H](CO)N/C=C/B(O)O  2.8

**C14H25N5OS2 (±0.9 kcal/mol)**

isomer                                                       enthalpy above the lowest of these (kcal/mol)
CS[C@@](O)(Nc1cc[nH]n1)N1CC[C@@H]2C[C@@](N)(C(C)C)S[C@@H]21  0.0
CN(C)C1(N(C)C)CCC[C@@H](C=O)[C@@H](CSc2nnns2)C1              57.7

**C19H34N2O2S (±1 kcal/mol)**

isomer                                                                enthalpy above the lowest of these (kcal/mol)
O=S(=O)(N[C@@H]1CN[C@@H]2CCCC[C@@]23CCCCCC[C@@H]13)C1CCC1             0.0
C[C@@H]1C[C@@H](OCO[C@H]2CC[C@@H]3CNCC[C@@H]3C2)[C@H](S[C@H]2CCN2)C1  13.7

**C9H16ClNO (±0.5 kcal/mol)**

isomer                                  enthalpy above the lowest of these (kcal/mol)
CC(=O)NC1(Cl)CCCCCC1                    0.0
CC(C)(C)N1CC[C@@H](Cl)CC1=O             2.4
ON[C@@H]1CCC[C@@H]2CC[C@@H](Cl)[C@H]21  40.5
CO/C(CCCl)=N/CC1CCC1                    46.4